Calculated forces (±0.00018 hartree/bohr), one bond to hydrogen stretched or pressed. Atoms in the order of the SMILES, hydrogens last

molecule,bond,relaxed length (bohr),length (bohr),"force on H, away from its neighbour (hartree/bohr)",energy above the relaxed shape (hartree)
O=[N+]([O-])[C@H]1CCN=N1,C4–H9,2.046,2.660,-0.0918,0.0380
C[S@](=O)[C@@H]1CCC=C1c1ccc(Cl)cc1,C15–H28,2.041,2.449,-0.0819,0.0203
CC(=O)N[C@H]1N[C@@H]1B(O)O,C5–H15,2.046,2.455,-0.0781,0.0197
C#CC/C=C/C=C\C=C/[N+](=O)[O-],C9–H21,2.034,1.789,0.1338,0.0144